# Computed isomers (isolated molecules, 298.15 K)

## C9H7F3N2O2 (±0.3 kcal/mol)

isomer	ΔH relative to the lowest isomer listed (kcal/mol)
O=[N+]([O-])c1ccc([C@H]2N[C@H]2C(F)(F)F)cc1	2.2
O=[N+]([O-])c1ccc([C@H]2N[C@@H]2C(F)(F)F)cc1	0.0

## C15H19NO2S (±0.3 kcal/mol)

isomer	ΔH relative to the lowest isomer listed (kcal/mol)
CS(=O)(=O)[C@@]1(Cc2ccccc2)CC[C@@H](C#N)CC1	1.5
CS(=O)(=O)[C@@]1(Cc2ccccc2)CC[C@H](C#N)CC1	0.0

## C8H15OPS (±0.2 kcal/mol)

isomer	ΔH relative to the lowest isomer listed (kcal/mol)
C=C[C@H](OC/C=C\S)P(C)C	0.2
C=C[C@H](OC/C=C/S)P(C)C	0.0

## C7H6ClF3O (±0.2 kcal/mol)

isomer	ΔH relative to the lowest isomer listed (kcal/mol)
C=C/C=C(/CCl)C(=O)C(F)(F)F	3.3
C=C/C=C(\CCl)C(=O)C(F)(F)F	0.0

## C10H12FN (±0.5 kcal/mol)

isomer	ΔH relative to the lowest isomer listed (kcal/mol)
Cc1ccc(N2C[C@H]2CF)cc1	26.1
FC[C@H]1N[C@@H]1Cc1ccccc1	22.4
Fc1cccc(NCC2CC2)c1	20.2
CC[C@H]1N[C@H]1c1ccc(F)cc1	19.1
C=CN(C)Cc1ccc(F)cc1	18.8
CN(C)/C=C/c1ccc(F)cc1	16.3
FC/C=N/CCc1ccccc1	13.0
C=CC[C@H](F)Cc1ccncc1	12.3
C/N=C(\C)Cc1ccc(F)cc1	7.9
N=C(CF)CCc1ccccc1	4.8
CN[C@H]1C[C@H](F)c2ccccc21	0.7
C/N=C(\F)Cc1ccc(C)cc1	0.0

## C20H29NO2S (±1 kcal/mol)

isomer	ΔH relative to the lowest isomer listed (kcal/mol)
O=C(Cc1ccc(O)s1)N1C[C@H]1CC[C@@]12CCCC[C@H]1CCCC2	5.5
N#C[C@H]1CCCC[C@H](C=O)[C@H]1C[C@H]1CC[C@@]23CCCS[C@@H]2OC[C@@H]13	0.0